Distorted molecules, calculated positions (Å) and forces (kcal/mol/Å, ±0.2). Atoms in the order of the SMILES, hydrogens last

C[C@@](N)(O)C#N

Energy above the relaxed shape: 77.5 kcal/mol

atom x y z Fx Fy Fz
C1 -0.338 -1.330 0.013 -1.1 -0.9 -0.7
C2 0.092 0.122 -0.084 4.6 -1.5 4.6
N3 -0.167 0.795 1.161 -0.2 -0.1 0.2
O4 1.457 0.091 -0.479 0.0 -0.4 -0.6
C5 -0.689 0.825 -1.135 -149.7 145.8 -216.3
N6 -1.431 1.557 -2.219 146.5 -143.7 213.1
H7 0.254 -1.809 0.790 0.3 0.2 0.3
H8 -0.155 -1.834 -0.930 0.1 -0.1 -0.2
H9 -1.391 -1.389 0.270 0.0 0.0 0.0
H10 0.060 1.779 1.112 0.0 0.5 -0.4
H11 0.386 0.370 1.894 -0.3 -0.2 -0.1
H12 1.752 0.991 -0.646 -0.2 0.4 0.0

Bond to hydrogen, length, relaxed length, force on H away from its neighbour:
C1–H7 1.088 1.088 0.3
C1–H8 1.085 1.085 0.2
C1–H9 1.086 1.086 0.0
N3–H10 1.011 1.011 0.5
N3–H11 1.012 1.012 -0.2
O4–H12 0.962 0.962 0.3

C=C[C@@H](CC)N/C=C/C=O

Energy above the relaxed shape: 11.9 kcal/mol

atom x y z Fx Fy Fz
C1 1.280 1.914 -0.166 -16.1 -55.0 18.1
C2 0.038 1.427 -0.022 2.8 13.2 -2.1
C3 -0.282 0.045 0.525 -7.2 35.1 -16.2
C4 -1.051 0.144 1.815 -43.6 1.7 1.6
C5 -0.258 0.808 2.928 -48.0 37.0 13.8
N6 -1.068 -0.668 -0.453 -10.5 11.1 38.3
C7 -0.572 -1.230 -1.526 17.2 -41.3 -81.7
C8 0.740 -1.222 -1.994 -65.9 -20.6 -3.6
C9 1.008 -1.943 -3.234 56.2 33.9 31.4
O10 2.150 -1.999 -3.686 -16.2 -7.5 -5.1
H11 2.122 1.265 0.090 -3.5 8.1 -1.7
H12 1.477 2.860 -0.537 7.1 37.3 -14.4
H13 -0.837 2.052 -0.302 13.2 -11.7 5.3
H14 0.632 -0.476 0.716 16.4 -11.3 -0.5
H15 -2.053 0.705 1.616 37.3 -18.5 8.2
H16 -1.331 -0.895 2.087 1.8 12.7 2.0
H17 -0.879 0.830 3.874 15.8 0.5 -23.4
H18 -0.011 1.870 2.665 -2.3 -23.3 5.9
H19 0.617 0.270 3.142 30.5 -14.9 5.1
H20 -2.042 -0.741 -0.260 -8.5 -3.0 -0.4
H21 -1.348 -1.794 -2.179 31.4 23.5 27.4
H22 1.512 -0.718 -1.485 18.7 8.7 7.1
H23 0.186 -2.379 -3.741 -26.8 -15.7 -14.9

Bond to hydrogen, length, relaxed length, force on H away from its neighbour:
C1–H11 1.093 1.083 -7.9
C1–H12 1.035 1.079 40.6
C2–H13 1.111 1.086 -18.3
C3–H14 1.069 1.095 19.4
C4–H15 1.165 1.094 -42.4
C4–H16 1.110 1.091 -11.9
C5–H17 1.132 1.089 -28.2
C5–H18 1.122 1.088 -24.0
C5–H19 1.049 1.090 34.1
N6–H20 0.996 1.003 8.5
C7–H21 1.160 1.084 -47.8
C8–H22 1.053 1.079 21.3
C9–H23 1.060 1.108 34.4

C=C[C@@H](F)O/C=C/OC(C)=O

Energy above the relaxed shape: 73.8 kcal/mol

atom x y z Fx Fy Fz
C1 -3.713 1.713 1.786 95.6 17.4 -45.4
C2 -2.610 2.143 0.978 -31.0 -137.0 77.4
C3 -1.435 1.047 0.684 -190.8 42.3 -58.5
F4 -1.811 -0.132 1.193 -20.9 -45.7 10.3
O5 -1.458 0.952 -0.731 54.0 1.2 50.9
C6 -0.248 0.372 -1.126 -86.5 57.5 -71.3
C7 0.480 -0.375 -0.379 79.6 -8.1 -103.0
O8 1.631 -0.828 -1.184 -39.0 -26.1 63.1
C9 2.345 -1.721 -0.403 112.0 53.1 -169.9
C10 3.645 -2.145 -1.405 -86.7 -69.7 72.6
O11 2.360 -1.783 0.736 -24.9 -25.7 119.9
H12 -3.706 0.672 2.198 -6.7 29.1 -15.1
H13 -4.367 2.483 2.131 -15.3 -0.5 2.5
H14 -2.340 3.090 0.712 1.1 57.1 -17.4
H15 -0.658 1.211 1.262 112.9 42.2 28.8
H16 -0.200 0.647 -2.214 23.6 -18.6 30.0
H17 0.359 -0.796 0.521 -8.3 -25.1 70.6
H18 4.478 -2.445 -0.721 -20.9 -4.3 -21.9
H19 3.072 -2.937 -1.996 41.4 15.3 10.2
H20 3.865 -1.325 -1.972 10.8 45.6 -33.7

Bond to hydrogen, length, relaxed length, force on H away from its neighbour:
C1–H12 1.120 1.078 -32.7
C1–H13 1.068 1.080 9.8
C2–H14 1.020 1.081 57.8
C3–H15 0.982 1.095 113.3
C6–H16 1.123 1.078 -32.6
C7–H17 1.001 1.076 75.0
C10–H18 1.119 1.084 -27.8
C10–H19 1.142 1.089 -36.7
C10–H20 1.021 1.087 57.7

CC(=O)OCC(=O)C(=O)CP(C)C

Energy above the relaxed shape: 26.3 kcal/mol

atom x y z Fx Fy Fz
C1 0.698 -3.669 -2.119 26.7 -53.0 -3.9
C2 1.026 -2.605 -1.184 -28.7 51.3 54.8
O3 0.483 -2.389 -0.092 25.9 -19.7 -40.0
O4 1.890 -1.729 -1.720 15.9 16.7 6.7
C5 2.201 -0.594 -0.877 -70.1 -48.5 55.7
C6 0.979 0.372 -0.813 107.1 1.6 57.1
O7 0.059 0.192 -1.480 -98.7 -7.5 -61.9
C8 1.182 1.596 0.154 -1.6 -52.7 -35.3
O9 2.301 1.761 0.530 35.1 14.8 18.0
C10 -0.007 2.314 0.459 -14.5 50.1 50.4
P11 -0.867 1.573 2.027 2.9 27.5 -5.6
C12 -2.395 2.664 1.935 53.4 24.9 6.9
C13 -1.582 0.010 1.418 74.9 35.3 -105.9
H14 0.344 -3.225 -3.032 -4.9 0.3 -7.9
H15 1.638 -4.276 -2.358 -29.3 19.9 5.2
H16 -0.032 -4.337 -1.651 2.7 5.6 -7.8
H17 3.022 -0.115 -1.220 58.5 28.7 -31.3
H18 2.402 -0.979 0.161 -3.4 12.3 -22.3
H19 -0.674 2.266 -0.366 -17.2 2.0 -15.7
H20 0.267 3.388 0.745 -12.5 -32.7 -8.5
H21 -3.032 2.317 2.709 -16.7 -1.6 17.6
H22 -2.029 3.736 2.160 -20.8 -37.8 -11.3
H23 -2.875 2.549 0.982 -5.7 6.2 -11.4
H24 -0.724 -0.692 1.216 -27.3 5.4 13.2
H25 -2.254 -0.247 2.116 -55.2 -35.8 53.1
H26 -2.031 0.238 0.396 3.4 -13.3 30.1

Bond to hydrogen, length, relaxed length, force on H away from its neighbour:
C1–H14 1.075 1.088 8.4
C1–H15 1.144 1.088 -35.7
C1–H16 1.095 1.084 -8.6
C5–H17 1.011 1.088 71.8
C5–H18 1.125 1.089 -25.4
C10–H19 1.062 1.090 22.9
C10–H20 1.145 1.089 -35.8
C12–H21 1.061 1.090 23.4
C12–H22 1.155 1.089 -43.9
C12–H23 1.073 1.090 12.0
C13–H24 1.127 1.090 -26.5
C13–H25 1.002 1.091 83.2
C13–H26 1.139 1.090 -31.0

C=C(C)c1ccc(C(F)F)[nH]1

Energy above the relaxed shape: 3.7 kcal/mol

atom x y z Fx Fy Fz
C1 1.260 0.557 -2.216 0.0 -0.7 0.2
C2 0.782 -0.479 -1.513 0.2 0.3 -0.1
C3 0.893 -1.888 -2.018 0.2 0.1 -0.1
C4 0.127 -0.318 -0.220 -0.8 1.3 1.2
C5 -0.312 -1.282 0.670 -6.7 89.2 10.3
C6 -0.881 -0.617 1.782 -0.4 1.1 0.3
C7 -0.778 0.731 1.539 0.2 0.6 0.2
C8 -1.203 1.876 2.365 -0.3 0.1 0.1
F9 -0.135 2.633 2.753 0.2 0.1 -0.1
F10 -2.007 2.721 1.654 0.1 -0.1 -0.1
N11 -0.164 0.902 0.330 -0.3 -0.5 0.3
H12 1.207 1.577 -1.860 0.1 0.1 -0.2
H13 1.733 0.401 -3.175 -0.1 0.1 0.2
H14 -0.094 -2.337 -2.129 -0.1 -0.2 0.1
H15 1.458 -2.507 -1.320 -0.2 0.2 0.0
H16 1.396 -1.910 -2.981 0.0 0.0 0.1
H17 -0.230 -2.260 0.544 7.5 -92.0 -11.8
H18 -1.316 -1.064 2.660 0.2 0.1 -0.4
H19 -1.739 1.559 3.256 0.0 -0.1 0.2
H20 -0.008 1.791 -0.107 0.2 0.3 -0.1

Bond to hydrogen, length, relaxed length, force on H away from its neighbour:
C1–H12 1.082 1.082 0.0
C1–H13 1.081 1.081 -0.2
C3–H14 1.090 1.090 0.2
C3–H15 1.091 1.091 -0.2
C3–H16 1.087 1.087 -0.1
C5–H17 0.989 1.075 93.1
C6–H18 1.077 1.077 -0.4
C8–H19 1.087 1.087 0.2
N11–H20 1.003 1.003 0.3

N[C@@H](COc1ccccc1)N=O

Energy above the relaxed shape: 16.2 kcal/mol

atom x y z Fx Fy Fz
N1 2.394 -2.235 0.244 22.6 -11.8 -57.2
C2 2.151 -1.501 -1.024 51.0 -16.7 64.1
C3 0.820 -0.983 -1.009 -101.3 28.2 -15.7
O4 0.638 -0.116 0.132 21.0 -17.7 -11.6
C5 -0.552 0.503 0.296 -37.8 -24.9 -37.2
C6 -0.668 1.289 1.401 33.1 1.9 16.1
C7 -1.822 1.943 1.668 -43.7 54.3 55.2
C8 -2.949 1.855 0.883 9.1 -46.4 -57.7
C9 -2.891 1.011 -0.280 52.2 7.3 48.5
C10 -1.699 0.307 -0.548 13.4 30.7 30.7
N11 3.048 -0.301 -1.274 53.7 2.9 40.1
O12 3.980 -0.203 -0.449 -50.5 -5.4 -44.8
H13 3.389 -2.520 0.250 -23.4 10.0 10.6
H14 2.156 -1.660 1.020 4.0 10.7 12.0
H15 2.306 -2.144 -1.870 1.9 -7.4 -10.8
H16 0.605 -0.368 -1.918 5.8 -11.9 11.3
H17 0.046 -1.809 -0.971 21.5 17.9 0.2
H18 0.183 1.378 2.061 0.6 0.9 -0.4
H19 -1.927 2.609 2.595 11.0 -25.9 -31.6
H20 -3.875 2.307 1.090 -17.0 17.2 11.4
H21 -3.701 0.845 -0.919 -27.5 0.1 -16.0
H22 -1.634 -0.310 -1.400 0.3 -13.8 -17.4

Bond to hydrogen, length, relaxed length, force on H away from its neighbour:
N1–H13 1.035 1.011 -25.2
N1–H14 0.995 1.013 14.6
C2–H15 1.074 1.093 13.2
C3–H16 1.118 1.092 -16.8
C3–H17 1.133 1.091 -27.7
C6–H18 1.081 1.080 0.3
C7–H19 1.146 1.080 -41.6
C8–H20 1.051 1.079 24.6
C9–H21 1.045 1.082 31.1
C10–H22 1.054 1.078 22.2